Isomers, calculated (isolated molecules, 298.15 K):

C13H15N3O (±1.1 kJ/mol):

isomer                               ΔH relative to the lowest isomer listed (kJ/mol)
O[C@@H]([C@@H]1CCCc2cnccc21)n1cccn1  0
O[C@@H]([C@H]1CCCc2cnccc21)n1cccn1   3

C7H15ClNOP (±0.9 kJ/mol):

isomer               ΔH relative to the lowest isomer listed (kJ/mol)
CO/C(CP(C)C)=N/CCCl  0
CO/C(CP(C)C)=N\CCCl  15

C11H15N (±2 kJ/mol):

isomer                            ΔH relative to the lowest isomer listed (kJ/mol)
C[C@@H]1CC[C@H]1c1ccc(N)cc1       0
Cc1ccc([C@@H]2CC[C@H]2N)cc1       10
N[C@@H]1CC[C@H]1Cc1ccccc1         17
CC[C@@H]1CC[C@H]1c1ccncc1         26
C=C(C)[C@@H]1C=CCC[C@H]1CC#N      42
CC(C)[C@H]1C=C[C@@H](CC#N)C=C1    42
CC(C)(C)[C@H]1C=C[C@@H](C#N)C=C1  47
N#C[C@@H]1C=CCC[C@@H]1C1CCC1      77
N#CC[C@@H]1C=CCC[C@H]1C1CC1       80
N#CC/C(=C\C1CCC1)C1CC1            188
CC#C[C@H]1C=C[C@@H](N(C)C)C=C1    252
C#CC[C@H]1C=C[C@H](N(C)C)C=C1     259

C4H11BO4 (±1.7 kJ/mol):

isomer               ΔH relative to the lowest isomer listed (kJ/mol)
CO[C@@](C)(O)CB(O)O  0
OCCC[C@@H](O)B(O)O   34
CC[C@@](O)(OC)B(O)O  40
COC[C@@H](O)CB(O)O   41
COCC[C@@H](O)B(O)O   60
COC(CB(O)O)OC        66
CO[C@@H](CO)CB(O)O   66
OCCCOCB(O)O          71
CCOCOCB(O)O          74
COC(C)(OC)B(O)O      84
COCCOCB(O)O          113

C14H17NO (±1.1 kJ/mol):

isomer                       ΔH relative to the lowest isomer listed (kJ/mol)
COC/C=C/C=C/C=C/c1ccc(N)cc1  0
COC/C=C/C=C\C=C\c1ccc(N)cc1  6
COC/C=C/C=C/C=C\c1ccc(N)cc1  11
COC/C=C/C=C\C=C/c1ccc(N)cc1  17

C14H24N4O3 (±1.3 kJ/mol):

isomer                                                       ΔH relative to the lowest isomer listed (kJ/mol)
CN[C@@H]1[C@H](/C=N/O)CN[C@@H]1/N=C/[C@H]1CCC[C@H]1C(=O)OC   0
CN[C@@H]1[C@H](/C=N/O)CN[C@@H]1/N=C/[C@H]1CCC[C@@H]1C(=O)OC  2
CN[C@@H]1[C@H](/C=N/O)CN[C@H]1/N=C/[C@@H]1CCC[C@@H]1C(=O)OC  11
CN[C@@H]1[C@H](/C=N\O)CN[C@@H]1/N=C/[C@H]1CCC[C@H]1C(=O)OC   11

C8H13F2NO3 (±3 kJ/mol):

isomer                             ΔH relative to the lowest isomer listed (kJ/mol)
CC(=O)NCC(=O)O[C@@H](C)CC(F)F      0
OC[C@@H]1CN[C@@H]2COCO[C@]12C(F)F  178
O=[N+]([O-])C(F)(F)C1(CCO)CCCC1    364

C7H12O4 (±0.9 kJ/mol):

isomer             ΔH relative to the lowest isomer listed (kJ/mol)
COC/C=C/OCOC(C)=O  0
COC/C=C\OCOC(C)=O  2